## Conformers, calculated (gas phase, atoms numbered as in the SMILES, hydrogens last, ±0.004 eV)

### CC(=O)O/C=C(/O)Cc1ccc(F)cc1

conformer  shape                                                                                          energy above the lowest (eV)
1          C1-C2-O4-C5 -179°; C2-O4-C5-C6 -176°; C5-C6-O7-H20 4°; C5-C6-C8-C9 -104°; C6-C8-C9-C10 84°     0.000
2          C1-C2-O4-C5 -179°; C2-O4-C5-C6 -177°; C5-C6-O7-H20 4°; C5-C6-C8-C9 -101°; C6-C8-C9-C10 96°     0.001
3          C1-C2-O4-C5 -180°; C2-O4-C5-C6 -175°; C5-C6-O7-H20 -151°; C5-C6-C8-C9 127°; C6-C8-C9-C10 -64°  0.002
4          C1-C2-O4-C5 -178°; C2-O4-C5-C6 -167°; C5-C6-O7-H20 4°; C5-C6-C8-C9 -104°; C6-C8-C9-C10 92°     0.002
5          C1-C2-O4-C5 178°; C2-O4-C5-C6 175°; C5-C6-O7-H20 5°; C5-C6-C8-C9 -104°; C6-C8-C9-C10 -92°      0.002

### CC(=O)O/C=C(\O)Cc1ccc(F)cc1

conformer  shape                                                                                       energy above the lowest (eV)
1          C1-C2-O4-C5 178°; C2-O4-C5-C6 175°; C5-C6-O7-H20 0°; C5-C6-C8-C9 -1°; C6-C8-C9-C10 87°      0.000
2          C1-C2-O4-C5 -180°; C2-O4-C5-C6 -177°; C5-C6-O7-H20 1°; C5-C6-C8-C9 -114°; C6-C8-C9-C10 72°  0.008
3          C1-C2-O4-C5 -180°; C2-O4-C5-C6 -176°; C5-C6-O7-H20 2°; C5-C6-C8-C9 -111°; C6-C8-C9-C10 88°  0.008
4          C1-C2-O4-C5 -178°; C2-O4-C5-C6 -180°; C5-C6-O7-H20 1°; C5-C6-C8-C9 -115°; C6-C8-C9-C10 74°  0.008
5          C1-C2-O4-C5 178°; C2-O4-C5-C6 179°; C5-C6-O7-H20 -1°; C5-C6-C8-C9 113°; C6-C8-C9-C10 -82°   0.009